Bonds broken and formed, computed (gas phase, 298.15 K, bond dissociation enthalpies in kJ/mol, ±2 kJ/mol)

Cc1cnc(C=O)nc1 + chloromethane, CCl → ethane, CC + O=Cc1ncc(Cl)cn1; broken C-C in Cc1cnc(C=O)nc1 444.0, C-Cl in chloromethane, CCl 349.7; formed C-C in ethane, CC 376.5, C-Cl in O=Cc1ncc(Cl)cn1 404.7; ΔH 793.7 - 781.2 = 12.5 kJ/mol